Bond lengths and angles of CC(C)CN(c1cncnn1)[C@H]1C[C@H]2CCCC[C@H]2CN1, calculated (isolated molecules, atoms numbered as in the SMILES, hydrogens last):

bond,length (Å)
C1-C2,1.523
C2-C3,1.522
C2-C4,1.529
C4-N5,1.465
N5-C6,1.374
C6:C7,1.419
C7:N8,1.311
N8:C9,1.346
C9:N10,1.318
N10:N11,1.337
N5-C12,1.461
C12-C13,1.517
C13-C14,1.531
C14-C15,1.543
C15-C16,1.523
C16-C17,1.535
C17-C18,1.542
C18-C19,1.525
C19-C20,1.521
C20-N21,1.462
N11:C6,1.335
N21-C12,1.460
C19-C14,1.538
C1-H22,1.092
C1-H23,1.089
C1-H24,1.090
C2-H25,1.091
C3-H26,1.090
C3-H27,1.093
C3-H28,1.090
C4-H29,1.092
C4-H30,1.092
C7-H31,1.080
C9-H32,1.079
C12-H33,1.096
C13-H34,1.092
C13-H35,1.092
C14-H36,1.095
C15-H37,1.095
C15-H38,1.091
C16-H39,1.090
C16-H40,1.092
C17-H41,1.091
C17-H42,1.091
C18-H43,1.091
C18-H44,1.091
C19-H45,1.095
C20-H46,1.101
C20-H47,1.091
N21-H48,1.014

angle,value (degrees)
C1-C2-C3,111.0
C1-C2-C4,108.8
C3-C2-C4,112.6
C2-C4-N5,115.3
C4-N5-C6,119.0
C4-N5-C12,116.9
C6-N5-C12,116.3
N5-C6-C7,122.4
N5-C6-N11,118.1
C7-C6-N11,119.5
C6-C7-N8,121.1
C7-N8-C9,115.4
N8-C9-N10,126.2
C9-N10-N11,118.6